Computed positions (Å), a relaxed molecule. Atoms in the order of the SMILES, hydrogens last

CC1=CCC[C@@H]1c1ccc(C)cc1:

Angles: C1–C2–C3 127°, C1–C2–C6 122°, C3–C2–C6 111°, C2–C3–C4 112°, C3–C4–C5 103°, C4–C5–C6 106°, C2–C6–C5 103°, C2–C6–C7 114°, C5–C6–C7 114°, C6–C7–C8 121°, C6–C7–C13 121°, C8–C7–C13 118°, C7–C8–C9 121°, C8–C9–C10 121°, C9–C10–C11 121°, C9–C10–C12 118°, C11–C10–C12 121°, C10–C12–C13 121°, C7–C13–C12 121°

atom x y z
C1 0.220 -0.566 2.714
C2 1.190 0.211 1.889
C3 2.013 1.178 2.305
C4 2.924 1.666 1.212
C5 2.260 1.101 -0.054
C6 1.413 -0.100 0.420
C7 0.147 -0.300 -0.373
C8 -0.873 0.653 -0.333
C9 -2.042 0.478 -1.062
C10 -2.234 -0.655 -1.855
C11 -3.516 -0.858 -2.611
C12 -1.215 -1.603 -1.896
C13 -0.044 -1.429 -1.164
H14 0.475 -1.629 2.704
H15 -0.791 -0.482 2.314
H16 0.219 -0.222 3.746
H17 2.069 1.528 3.327
H18 3.017 2.752 1.182
H19 3.932 1.265 1.352
H20 1.588 1.851 -0.473
H21 2.972 0.826 -0.830
H22 1.997 -1.025 0.350
H23 -0.749 1.538 0.280
H24 -2.819 1.230 -1.015
H25 -3.361 -1.488 -3.486
H26 -4.265 -1.341 -1.984
H27 -3.929 0.093 -2.945
H28 -1.337 -2.488 -2.508
H29 0.734 -2.181 -1.210